Calculated tautomers (gas phase, 298.15 K, from a machine-learned potential, ±2 kJ/mol)

tautomer A: tautomer B | ΔH (A to B) (kJ/mol) | ΔG (A to B) (kJ/mol) | B at equilibrium (%)
CC(=O)C1CC(C(F)(F)F)=C(O)O1: CC(=O)C1CC(C(F)(F)F)C(=O)O1 | -81 | -80 | >99
C=C(O)C1CC(C(F)(F)F)C(=O)O1: CC(=O)C1CC(C(F)(F)F)C(=O)O1 | -42 | -43 | >99
C=C(O)C1CC(C(F)(F)F)=C(O)O1: CC(=O)C1CC(C(F)(F)F)C(=O)O1 | -128 | -128 | >99
CC(O)=C1CC(C(F)(F)F)C(=O)O1: CC(=O)C1CC(C(F)(F)F)C(=O)O1 | -33 | -33 | >99
C=C(O)CC(O)COP(=O)(O)O: CC(=O)CC(O)COP(=O)(O)O | -63 | -64 | >99
CC(O)=CC(O)COP(=O)(O)O: CC(=O)CC(O)COP(=O)(O)O | -41 | -42 | >99